Conformers (calculated, isolated molecules, atoms numbered as in the SMILES, hydrogens last, ±0.4 kJ/mol):

**O=C(CCO)SCC1CC1**

conformer  shape                                                                                                                    ΔE (kJ/mol)
1          O1-C2-C3-C4 -20°; C2-C3-C4-O5 67°; C3-C4-O5-H15 -62°; O1-C2-S6-C7 -4°; C2-S6-C7-C8 -93°; hydrogen bond O5-H···O1 2.12 Å  0.0
2          O1-C2-C3-C4 -16°; C2-C3-C4-O5 66°; C3-C4-O5-H15 -63°; O1-C2-S6-C7 -2°; C2-S6-C7-C8 175°; hydrogen bond O5-H···O1 2.13 Å  3.2
3          O1-C2-C3-C4 89°; C2-C3-C4-O5 74°; C3-C4-O5-H15 -56°; O1-C2-S6-C7 -4°; C2-S6-C7-C8 -76°                                   8.0
4          O1-C2-C3-C4 41°; C2-C3-C4-O5 70°; C3-C4-O5-H15 -164°; O1-C2-S6-C7 3°; C2-S6-C7-C8 77°                                    10.3
5          O1-C2-C3-C4 66°; C2-C3-C4-O5 179°; C3-C4-O5-H15 71°; O1-C2-S6-C7 -1°; C2-S6-C7-C8 -79°                                   12.5

**O=C(CCO)SCOc1ccccc1**

conformer  shape                                                                                                                    ΔE (kJ/mol)
1          O1-C2-C3-C4 20°; C2-C3-C4-O5 -67°; C3-C4-O5-H19 63°; O1-C2-S6-C7 4°; C2-S6-C7-O8 123°; hydrogen bond O5-H···O1 2.13 Å    0.0
2          O1-C2-C3-C4 14°; C2-C3-C4-O5 -66°; C3-C4-O5-H19 63°; O1-C2-S6-C7 9°; C2-S6-C7-O8 104°; hydrogen bond O5-H···O1 2.14 Å    3.6
3          O1-C2-C3-C4 -12°; C2-C3-C4-O5 65°; C3-C4-O5-H19 -65°; O1-C2-S6-C7 -1°; C2-S6-C7-O8 177°; hydrogen bond O5-H···O1 2.15 Å  9.0
4          O1-C2-C3-C4 12°; C2-C3-C4-O5 -65°; C3-C4-O5-H19 65°; O1-C2-S6-C7 1°; C2-S6-C7-O8 -180°; hydrogen bond O5-H···O1 2.16 Å   13.3
5          O1-C2-C3-C4 -2°; C2-C3-C4-O5 -179°; C3-C4-O5-H19 -179°; O1-C2-S6-C7 -3°; C2-S6-C7-O8 -84°                                16.5

**O=C(CCc1ccccc1)SC[C@@H]1CO1**

conformer  shape                                                                                       ΔE (kJ/mol)
1          O1-C2-C3-C4 58°; C2-C3-C4-C5 58°; C3-C4-C5-C6 75°; O1-C2-S11-C12 -4°; C2-S11-C12-C13 -79°   0.0
2          O1-C2-C3-C4 56°; C2-C3-C4-C5 62°; C3-C4-C5-C6 80°; O1-C2-S11-C12 0°; C2-S11-C12-C13 89°     1.6
3          O1-C2-C3-C4 51°; C2-C3-C4-C5 64°; C3-C4-C5-C6 81°; O1-C2-S11-C12 1°; C2-S11-C12-C13 79°     3.0
4          O1-C2-C3-C4 44°; C2-C3-C4-C5 66°; C3-C4-C5-C6 -96°; O1-C2-S11-C12 1°; C2-S11-C12-C13 79°    3.1
5          O1-C2-C3-C4 79°; C2-C3-C4-C5 179°; C3-C4-C5-C6 94°; O1-C2-S11-C12 -2°; C2-S11-C12-C13 -77°  6.4

**O=C(CCc1ccccc1)SCc1ccco1**

conformer  shape                                                                                        ΔE (kJ/mol)
1          O1-C2-C3-C4 61°; C2-C3-C4-C5 65°; C3-C4-C5-C6 88°; O1-C2-S11-C12 -2°; C2-S11-C12-C13 -81°    0.0
2          O1-C2-C3-C4 109°; C2-C3-C4-C5 -60°; C3-C4-C5-C6 95°; O1-C2-S11-C12 -5°; C2-S11-C12-C13 -81°  3.9
3          O1-C2-C3-C4 -54°; C2-C3-C4-C5 -65°; C3-C4-C5-C6 93°; O1-C2-S11-C12 -2°; C2-S11-C12-C13 -84°  5.1
4          O1-C2-C3-C4 62°; C2-C3-C4-C5 -179°; C3-C4-C5-C6 82°; O1-C2-S11-C12 -3°; C2-S11-C12-C13 -83°  7.6
5          O1-C2-C3-C4 53°; C2-C3-C4-C5 62°; C3-C4-C5-C6 82°; O1-C2-S11-C12 -1°; C2-S11-C12-C13 172°    10.4

**O=C(CCc1ccccc1)SCc1cccs1**

conformer  shape                                                                                         ΔE (kJ/mol)
1          O1-C2-C3-C4 66°; C2-C3-C4-C5 63°; C3-C4-C5-C6 82°; O1-C2-S11-C12 -3°; C2-S11-C12-C13 -82°     0.0
2          O1-C2-C3-C4 -111°; C2-C3-C4-C5 59°; C3-C4-C5-C6 -100°; O1-C2-S11-C12 6°; C2-S11-C12-C13 80°   4.4
3          O1-C2-C3-C4 112°; C2-C3-C4-C5 -56°; C3-C4-C5-C6 -74°; O1-C2-S11-C12 -6°; C2-S11-C12-C13 -80°  4.6
4          O1-C2-C3-C4 54°; C2-C3-C4-C5 62°; C3-C4-C5-C6 -95°; O1-C2-S11-C12 -2°; C2-S11-C12-C13 173°    11.4
5          O1-C2-C3-C4 -112°; C2-C3-C4-C5 57°; C3-C4-C5-C6 74°; O1-C2-S11-C12 -1°; C2-S11-C12-C13 -84°   12.6

**O=C(CCl)SCC(F)(F)F**

conformer  shape                                                                    ΔE (kJ/mol)
1          O1-C2-C3-Cl4 21°; O1-C2-S5-C6 7°; C2-S5-C6-C7 97°; S5-C6-C7-F8 -179°     0.0
2          O1-C2-C3-Cl4 47°; O1-C2-S5-C6 5°; C2-S5-C6-C7 102°; S5-C6-C7-F8 -61°     0.8
3          O1-C2-C3-Cl4 -90°; O1-C2-S5-C6 2°; C2-S5-C6-C7 -179°; S5-C6-C7-F8 -180°  6.5
4          O1-C2-C3-Cl4 0°; O1-C2-S5-C6 0°; C2-S5-C6-C7 179°; S5-C6-C7-F8 180°      6.8
5          O1-C2-C3-Cl4 37°; O1-C2-S5-C6 4°; C2-S5-C6-C7 -178°; S5-C6-C7-F8 61°     6.9